Calculated conformers of OB(O)c1cccc(O[C@@]23CCCC[C@@H]2CN3)c1 (gas phase, atoms numbered as in the SMILES, hydrogens last, ±0.4 kJ/mol)

conformer: shape, relative energy (kJ/mol)
1: H19-O1-B2-O3 0°; O1-B2-O3-H20 -1°; O1-B2-C4-C5 -1°; C7-C8-O9-C10 -77°; C8-O9-C10-C11 -167°, 0.0
2: H19-O1-B2-O3 0°; O1-B2-O3-H20 0°; O1-B2-C4-C5 2°; C7-C8-O9-C10 132°; C8-O9-C10-C11 -164°, 2.9
3: H19-O1-B2-O3 0°; O1-B2-O3-H20 0°; O1-B2-C4-C5 0°; C7-C8-O9-C10 -180°; C8-O9-C10-C11 -70°, 7.5
4: H19-O1-B2-O3 0°; O1-B2-O3-H20 0°; O1-B2-C4-C5 0°; C7-C8-O9-C10 4°; C8-O9-C10-C11 72°, 11.7
5: H19-O1-B2-O3 1°; O1-B2-O3-H20 0°; O1-B2-C4-C5 -179°; C7-C8-O9-C10 19°; C8-O9-C10-C11 63°, 17.4